Calculated positions (Å) and forces (kcal/mol/Å, ±0.2), one bond to hydrogen stretched or pressed. Atoms in the order of the SMILES, hydrogens last

molecule	bond	relaxed length (Å)	length (Å)	force on H, away from its neighbour (kcal/mol/Å)	energy above the relaxed shape (kcal/mol)
O=C(/C=C/[C@H](O)CCl)OC(F)(F)F	C4–H15	1.085	1.302	-95.9	12.7
Clc1ccc(C2=C[C@H]2[C@H]2CO2)cc1	C8–H17	1.089	1.198	-59.7	3.6
O=C(/C=C/S)CC(F)(F)F	C6–H15	1.090	1.199	-61.3	3.7
C[C@H](CC(C)(C)C)OC(=O)CF	C1–H14	1.088	1.001	86.6	3.5
C/C=C\CSC	C6–H16	1.089	1.415	-100.8	22.6
C#C[C@H]1C(=O)NC(=O)[C@@H]1[SiH3]	C1–H11	1.062	1.379	-127.0	26.8

## O=C(/C=C/[C@H](O)CCl)OC(F)(F)F

atom	x (Å)	y (Å)	z (Å)	Fx (kcal/mol/Å)	Fy (kcal/mol/Å)	Fz (kcal/mol/Å)
O1	0.524	1.881	-1.486	-1.1	-0.2	0.0
C2	-0.403	1.199	-1.167	0.8	1.4	-1.1
C3	-0.381	-0.019	-0.341	5.6	3.3	-1.4
C4	0.788	-0.469	0.114	71.0	42.4	-19.8
C5	0.941	-1.689	0.958	3.9	0.5	0.9
O6	-0.320	-2.284	1.144	-0.5	1.6	-1.3
C7	1.571	-1.298	2.287	-0.1	0.0	0.4
Cl8	1.821	-2.755	3.289	-0.1	0.2	-0.2
O9	-1.711	1.464	-1.547	0.1	-0.8	0.7
C10	-1.940	2.554	-2.341	-0.6	0.4	-0.6
F11	-1.587	3.684	-1.751	-0.1	0.0	0.2
F12	-1.312	2.465	-3.501	0.0	0.0	-0.2
F13	-3.242	2.588	-2.569	0.6	0.0	0.2
H14	-1.312	-0.523	-0.132	0.5	-0.6	0.4
H15	1.875	0.182	-0.185	-80.6	-47.3	21.6
H16	1.623	-2.380	0.449	0.1	-0.1	-0.2
H17	-0.205	-3.025	1.745	0.4	-0.6	0.7
H18	2.542	-0.832	2.146	-0.1	-0.2	-0.2
H19	0.910	-0.636	2.840	0.1	-0.2	-0.1

## Clc1ccc(C2=C[C@H]2[C@H]2CO2)cc1

atom	x (Å)	y (Å)	z (Å)	Fx (kcal/mol/Å)	Fy (kcal/mol/Å)	Fz (kcal/mol/Å)
Cl1	4.367	-1.105	2.150	-0.1	-0.1	0.0
C2	2.863	-0.958	1.309	-0.2	0.3	0.0
C3	1.996	-2.046	1.271	0.5	-0.3	0.0
C4	0.792	-1.925	0.597	0.1	0.3	0.0
C5	0.451	-0.726	-0.039	-0.2	0.1	-0.2
C6	-0.802	-0.585	-0.739	0.6	1.7	-1.6
C7	-1.981	-1.003	-1.094	-0.5	1.2	-1.8
C8	-1.568	0.343	-1.633	15.4	0.0	-51.1
C9	-2.144	1.611	-1.097	0.9	1.1	-3.3
C10	-2.035	1.965	0.314	0.1	0.0	-0.3
O11	-1.192	2.599	-0.654	-0.8	-0.6	0.0
C12	1.334	0.355	0.013	0.4	-0.2	0.5
C13	2.543	0.242	0.689	0.0	0.5	-0.3
H14	2.270	-2.967	1.762	-0.1	0.0	0.0
H15	0.109	-2.762	0.556	-0.3	-0.4	0.0
H16	-2.751	-1.750	-1.084	0.1	0.2	0.0
H17	-1.243	0.419	-2.784	-16.4	-2.8	57.3
H18	-2.961	2.045	-1.665	0.5	-0.5	0.3
H19	-2.779	2.611	0.763	0.1	-0.1	0.0
H20	-1.524	1.286	0.986	0.2	-0.1	0.4
H21	1.053	1.285	-0.463	0.0	-0.2	0.0
H22	3.231	1.073	0.738	-0.2	-0.2	0.0

## O=C(/C=C/S)CC(F)(F)F

atom	x (Å)	y (Å)	z (Å)	Fx (kcal/mol/Å)	Fy (kcal/mol/Å)	Fz (kcal/mol/Å)
O1	-1.270	-1.650	0.313	-0.3	1.1	-0.1
C2	-0.636	-0.696	-0.090	1.5	-0.4	-1.8
C3	0.837	-0.670	-0.138	0.5	0.1	0.0
C4	1.530	-1.725	0.314	-0.2	-0.4	0.4
S5	3.247	-1.924	0.362	0.0	0.1	-0.1
C6	-1.369	0.536	-0.603	19.1	13.9	-49.2
C7	-1.233	1.731	0.304	1.6	2.2	-2.9
F8	-1.983	2.747	-0.134	-0.2	-0.2	0.5
F9	0.031	2.177	0.370	-0.2	-0.2	0.3
F10	-1.619	1.454	1.551	-0.1	-0.6	-0.3
H11	1.332	0.207	-0.533	-0.4	0.0	0.1
H12	0.985	-2.576	0.707	0.1	0.2	-0.1
H13	3.562	-0.734	-0.164	0.0	-0.1	0.1
H14	-2.426	0.296	-0.677	0.2	0.2	-1.9
H15	-0.952	0.857	-1.680	-21.5	-16.0	55.1

## C[C@H](CC(C)(C)C)OC(=O)CF

atom	x (Å)	y (Å)	z (Å)	Fx (kcal/mol/Å)	Fy (kcal/mol/Å)	Fz (kcal/mol/Å)
C1	-0.365	1.822	-1.984	18.2	-76.6	-23.0
C2	-0.095	0.967	-0.765	0.5	-2.2	-0.8
C3	0.143	-0.494	-1.102	0.6	0.3	0.0
C4	0.897	-1.331	-0.058	0.2	-0.3	-0.4
C5	2.356	-0.883	0.018	0.5	-0.7	0.3
C6	0.853	-2.788	-0.513	-0.3	-0.3	0.4
C7	0.263	-1.225	1.328	-0.5	0.7	0.1
O8	-1.275	1.001	0.086	-0.3	0.6	0.2
C9	-1.331	1.982	0.974	0.1	-0.6	-0.5
O10	-0.508	2.849	1.130	0.2	0.4	0.0
C11	-2.565	1.926	1.845	-0.7	-0.2	-0.2
F12	-3.396	0.877	1.543	0.3	0.3	0.1
H13	0.520	1.853	-2.618	-0.1	-1.6	-0.2
H14	-0.592	2.758	-1.711	-19.7	80.9	23.7
H15	-1.192	1.407	-2.560	0.9	-1.2	-0.1
H16	0.729	1.389	-0.193	0.2	0.2	0.2
H17	-0.832	-0.946	-1.306	-0.2	-0.2	0.0
H18	0.709	-0.535	-2.037	-0.3	0.1	0.3
H19	2.845	-0.984	-0.953	-0.1	0.1	0.1
H20	2.447	0.155	0.340	-0.1	0.3	-0.1
H21	2.904	-1.497	0.735	-0.2	0.2	-0.2
H22	1.280	-2.901	-1.511	0.1	0.1	-0.2
H23	-0.174	-3.156	-0.540	0.3	0.1	0.0
H24	1.422	-3.421	0.170	-0.1	0.0	-0.1
H25	0.757	-1.914	2.014	0.3	-0.2	0.2
H26	0.368	-0.220	1.740	0.0	-0.4	-0.1
H27	-0.799	-1.469	1.298	0.1	0.0	0.1
H28	-2.238	1.836	2.880	0.0	0.0	0.3
H29	-3.111	2.860	1.724	0.1	-0.1	-0.1

## C/C=C\CSC

atom	x (Å)	y (Å)	z (Å)	Fx (kcal/mol/Å)	Fy (kcal/mol/Å)	Fz (kcal/mol/Å)
C1	-0.554	-1.097	-1.528	-0.2	0.0	0.6
C2	0.172	-1.518	-0.288	0.1	-0.4	-0.9
C3	0.080	-0.976	0.930	-0.6	0.7	0.2
C4	-0.758	0.196	1.318	0.9	-1.1	1.4
S5	0.249	1.657	1.703	-0.2	1.0	-7.8
C6	0.955	1.954	0.075	-63.9	20.1	-48.6
H7	0.154	-0.895	-2.331	0.2	0.3	-0.2
H8	-1.157	-0.205	-1.379	0.1	0.1	-0.1
H9	-1.210	-1.895	-1.877	-0.1	-0.4	-0.2
H10	0.841	-2.364	-0.404	0.0	0.0	0.1
H11	0.690	-1.389	1.724	0.2	-0.1	0.3
H12	-1.301	-0.011	2.241	0.1	0.0	0.0
H13	-1.489	0.460	0.557	0.3	1.1	-0.4
H14	1.638	2.794	0.174	-4.7	2.5	-4.0
H15	1.508	1.082	-0.269	-5.9	0.1	-5.1
H16	-0.053	2.287	-0.861	73.6	-23.9	64.7

## C#C[C@H]1C(=O)NC(=O)[C@@H]1[SiH3]

atom	x (Å)	y (Å)	z (Å)	Fx (kcal/mol/Å)	Fy (kcal/mol/Å)	Fz (kcal/mol/Å)
C1	-0.068	-2.958	-1.225	-4.3	-105.5	-76.6
C2	-0.026	-1.991	-0.509	0.2	2.3	1.6
C3	0.019	-0.799	0.324	-0.3	0.3	0.5
C4	1.382	-0.625	1.012	-0.2	0.0	-0.2
O5	1.973	-1.437	1.667	0.2	-0.1	0.3
N6	1.789	0.672	0.770	0.7	0.3	0.2
C7	0.959	1.405	-0.062	-0.2	-0.2	-0.1
O8	1.155	2.545	-0.399	0.2	0.1	0.1
C9	-0.204	0.521	-0.449	-0.4	-0.1	0.5
Si10	-1.857	1.358	-0.092	0.2	0.0	0.0
H11	-0.113	-4.074	-2.033	4.2	102.8	74.5
H12	-0.703	-0.915	1.139	0.1	0.1	-0.1
H13	2.647	1.047	1.145	-0.5	-0.2	-0.2
H14	-0.134	0.350	-1.524	0.0	-0.1	-0.3
H15	-2.026	2.555	-0.927	-0.1	0.0	0.0
H16	-1.879	1.712	1.341	0.0	0.0	-0.1
H17	-2.921	0.375	-0.369	0.0	0.1	0.0